**Computed isomers (gas phase, 298.15 K)**

**C10H19NO3 (±3 kJ/mol)**

isomer: enthalpy above the lowest of these (kJ/mol)
COC(=O)[C@@H]1CN(C(C)(C)C)CCO1: 0
CC(=O)ON1CCO[C@@H](C(C)(C)C)C1: 77

**C11H19BN4O3S2 (±1.3 kJ/mol)**

CC(C)[C@@H]1C[C@@](CN)(B(O)O)[C@@H](C(=O)Nc2cnsn2)S1: 0
CC(C)[C@@H]1C[C@@](CN)(B(O)O)[C@H](C(=O)Nc2cnsn2)S1: 20
CC(C)[C@@H]1C[C@](CN)(B(O)O)[C@H](C(=O)Nc2cnsn2)S1: 23
CC(C)[C@@H]1C[C@](CN)(B(O)O)[C@@H](C(=O)Nc2cnsn2)S1: 39

**C10H15FN2O (±1 kJ/mol)**

NC(=O)[C@@H]1CC[C@H]1/C=N/[C@H]1C[C@H](F)C1: 0
NC(=O)[C@@H]1CC[C@@H]1/C=N/[C@H]1C[C@H](F)C1: 15
NC(=O)[C@@H]1CC[C@@H]1/C=N/[C@H]1C[C@@H](F)C1: 15
NC(=O)[C@@H]1CC[C@@H]1/C=N\[C@H]1C[C@@H](F)C1: 31

**C7H11FN7O2P (±1.2 kJ/mol)**

ON[C@@](O)(Cc1cn[nH]n1)[P@@](CF)n1cncn1: 0
ON[C@@](O)(Cc1cn[nH]n1)[P@](CF)n1cncn1: 1

**C8H11O2P (±0.9 kJ/mol)**

C#C/C(O)=C/C(=O)CP(C)C: 0
C#C/C(O)=C\C(=O)CP(C)C: 42

**C11H12ClNO2 (±1 kJ/mol)**

N#Cc1ccc(C[C@@H](O)[C@H](O)CCl)cc1: 0
N#Cc1ccc(C[C@@H](O)[C@@H](O)CCl)cc1: 2

**C10H9FN2O (±3 kJ/mol)**

CC(=O)Nc1cc2cccc(F)c2[nH]1: 0
CC(=O)Nc1cccc2cc(F)[nH]c12: 7
N#Cc1ccc(C[C@@H](F)C(N)=O)cc1: 17
N#Cc1ccc(CNC(=O)CF)cc1: 57
N#CCN(C=O)Cc1ccc(F)cc1: 102
OCc1cc(-c2ccc(F)cc2)n[nH]1: 120
OCc1cc(-c2ccc(F)cc2)[nH]n1: 123
N#CCC(=N)OCc1ccc(F)cc1: 127
N#C[C@@](N)(C=O)Cc1ccc(F)cc1: 134
C#CCNC(=O)Nc1ccc(F)cc1: 195
N#Cc1ccc(/C(CCF)=N/O)cc1: 232
N#CC[C@@H](Cc1ccc(F)cc1)N=O: 303

**C8H15NOS (±0.9 kJ/mol)**

CC(=O)N[C@@H]1CCC[C@H](S)C1: 0
CC(=O)N[C@@H]1CCC[C@@H](S)C1: 4